Calculated enthalpies of isomers (isolated molecules, 298.15 K):

**C10H9N5O2 (±0.7 kcal/mol)**

| isomer | ΔH relative to the lowest isomer listed (kcal/mol) |
| --- | --- |
| NC(=O)c1nc[nH]c1C(=O)Nc1ccccn1 | 0.0 |
| O=C(Nc1ccccc1)c1nncn1/C=N/O | 79.5 |

**C15H27N3O2 (±0.3 kcal/mol)**

| isomer | ΔH relative to the lowest isomer listed (kcal/mol) |
| --- | --- |
| CN[C@H]1CC[C@H](C(=O)N[C@@H]2NCC[C@@H]3OCC[C@H]23)CC1 | 0.0 |
| CN[C@H]1CC[C@@H](C(=O)N[C@@H]2NCC[C@@H]3OCC[C@H]23)CC1 | 1.0 |
| CN[C@H]1CC[C@@H](C(=O)N[C@@H]2NCC[C@H]3OCC[C@@H]23)CC1 | 2.0 |
| CN[C@H]1CC[C@H](C(=O)N[C@@H]2NCC[C@@H]3OCC[C@@H]23)CC1 | 8.3 |

**C8H13ClO2 (±0.2 kcal/mol)**

| isomer | ΔH relative to the lowest isomer listed (kcal/mol) |
| --- | --- |
| C=C[C@@H](COC)OC/C=C\Cl | 0.0 |
| C=C[C@@H](COC)OC/C=C/Cl | 0.8 |